**Bond lengths and angles, computed (gas phase, atoms numbered as in the SMILES, hydrogens last)**

ClC1(C#C[C@@H]2CCCS2)CCCCC1:

bond,length (Å)
Cl1-C2,1.815
C2-C3,1.459
C3#C4,1.207
C4-C5,1.454
C5-C6,1.531
C6-C7,1.520
C7-C8,1.524
C8-S9,1.824
C2-C10,1.529
C10-C11,1.527
C11-C12,1.525
C12-C13,1.525
C13-C14,1.526
C14-C2,1.530
S9-C5,1.842

angle,value (degrees)
Cl1-C2-C3,107.7
Cl1-C2-C10,108.1
Cl1-C2-C14,108.1
C3-C2-C10,111.4
C3-C2-C14,111.0
C10-C2-C14,110.4
C2-C3-C4,176.8
C3-C4-C5,178.9
C4-C5-C6,113.7
C4-C5-S9,110.9
C6-C5-S9,105.4
C5-C6-C7,106.1
C6-C7-C8,106.1
C7-C8-S9,106.0

ClC1(/C=N\c2ncccn2)CCCC1:

bond,length (Å)
Cl1-C2,1.816
C2-C3,1.512
C3=N4,1.266
N4-C5,1.394
C5:N6,1.336
N6:C7,1.331
C7:C8,1.388
C8:C9,1.386
C9:N10,1.334
C2-C11,1.531
C11-C12,1.539
C12-C13,1.548
C13-C14,1.534
C14-C2,1.526
N10:C5,1.337

angle,value (degrees)
Cl1-C2-C3,105.4
Cl1-C2-C11,108.4
Cl1-C2-C14,107.5
C3-C2-C11,113.0
C3-C2-C14,119.3
C11-C2-C14,102.8
C2-C3-N4,129.4
C3-N4-C5,125.0
N4-C5-N6,116.0
N4-C5-N10,116.7
N6-C5-N10,127.1
C5-N6-C7,115.6
N6-C7-C8,122.8
C7-C8-C9,116.2

Cl[C@@]1(/C=N/c2ncncn2)CCC[C@@H](CC[C@@H]2CCCN2)C1:

bond,length (Å)
Cl1-C2,1.819
C2-C3,1.501
C3=N4,1.269
N4-C5,1.397
C5:N6,1.335
N6:C7,1.328
C7:N8,1.334
N8:C9,1.330
C9:N10,1.331
C2-C11,1.518
C11-C12,1.522
C12-C13,1.526
C13-C14,1.532
C14-C15,1.532
C15-C16,1.524
C16-C17,1.522
C17-C18,1.549
C18-C19,1.528
C19-C20,1.525
C20-N21,1.466
C14-C22,1.534
C22-C2,1.530
N10:C5,1.336
N21-C17,1.482

angle,value (degrees)
Cl1-C2-C3,103.0
Cl1-C2-C11,109.4
Cl1-C2-C22,110.3
C3-C2-C11,113.4
C3-C2-C22,108.4
C11-C2-C22,111.9
C2-C3-N4,121.8
C3-N4-C5,116.9
N4-C5-N6,116.1
N4-C5-N10,118.3
N6-C5-N10,125.5
C5-N6-C7,114.1
N6-C7-N8,126.4
C7-N8-C9,113.6

Cl[C@@]1(/C=N/c2ncncn2)CCC[C@H](CC[C@@H]2CCCN2)C1:

bond,length (Å)
Cl1-C2,1.817
C2-C3,1.499
C3=N4,1.270
N4-C5,1.398
C5:N6,1.336
N6:C7,1.331
C7:N8,1.330
N8:C9,1.334
C9:N10,1.328
C2-C11,1.518
C11-C12,1.523
C12-C13,1.524
C13-C14,1.526
C14-C15,1.527
C15-C16,1.528
C16-C17,1.516
C17-C18,1.537
C18-C19,1.542
C19-C20,1.548
C20-N21,1.465
C14-C22,1.526
C22-C2,1.529
N10:C5,1.334
N21-C17,1.465

angle,value (degrees)
Cl1-C2-C3,104.2
Cl1-C2-C11,109.6
Cl1-C2-C22,108.5
C3-C2-C11,113.5
C3-C2-C22,108.8
C11-C2-C22,111.9
C2-C3-N4,121.4
C3-N4-C5,117.0
N4-C5-N6,118.5
N4-C5-N10,116.0
N6-C5-N10,125.4
C5-N6-C7,114.2
N6-C7-N8,126.2
C7-N8-C9,113.7

ClC1(Cl)CCCCC1:

bond,length (Å)
Cl1-C2,1.794
C2-Cl3,1.788
C2-C4,1.520
C4-C5,1.526
C5-C6,1.525
C6-C7,1.525
C7-C8,1.526
C8-C2,1.520

angle,value (degrees)
Cl1-C2-Cl3,107.5
Cl1-C2-C4,109.4
Cl1-C2-C8,109.4
Cl3-C2-C4,109.0
Cl3-C2-C8,109.1
C4-C2-C8,112.2
C2-C4-C5,111.7
C4-C5-C6,111.1
C5-C6-C7,111.0
C6-C7-C8,111.1
C7-C8-C2,111.7

ClC1(/N=C/[C@@H]2CC[C@@H]3CCS[C@@H]3[C@H]3CCNCO[C@@H]32)CCCC1:

bond,length (Å)
Cl1-C2,1.821
C2-N3,1.429
N3=C4,1.266
C4-C5,1.505
C5-C6,1.524
C6-C7,1.525
C7-C8,1.528
C8-C9,1.527
C9-C10,1.521
C10-S11,1.818
S11-C12,1.843
C12-C13,1.536
C13-C14,1.539
C14-C15,1.521
C15-N16,1.464
N16-C17,1.432
C17-O18,1.421
O18-C19,1.423
C2-C20,1.529
C20-C21,1.535
C21-C22,1.552
C22-C23,1.536
C23-C2,1.527
C19-C5,1.541
C12-C8,1.535
C19-C13,1.548

angle,value (degrees)
Cl1-C2-N3,115.0
Cl1-C2-C20,110.3
Cl1-C2-C23,110.5
N3-C2-C20,108.3
N3-C2-C23,109.1
C20-C2-C23,102.9
C2-N3-C4,123.0
N3-C4-C5,121.8
C4-C5-C6,113.3
C4-C5-C19,108.5
C6-C5-C19,116.2
C5-C6-C7,116.4
C6-C7-C8,112.5
C7-C8-C9,112.1